Computed binding of pairs of molecules (isolated molecules, best geometry found, against the relaxed molecules far apart, from a machine-learned potential, ±0.4 kJ/mol)

| pair | energy gained on contact (kJ/mol) | closest contact |
| --- | --- | --- |
| OC1CCC1 with F (hydrogen fluoride) | 42.2 | O···H 1.66 Å |
| CC[C@@H]1C=N1 with OC=O | 36.8 | N···H 1.84 Å |

15
OC1CCC1 and F, energy gained on contact 42.2 kJ/mol
O 1.40 -0.07 1.14
C 0.74 0.37 -0.04
C 0.06 -0.66 -0.96
C -1.09 0.36 -1.12
C -0.62 1.03 0.19
H 2.26 -0.44 0.90
H 1.41 1.02 -0.61
H -0.27 -1.51 -0.36
H 0.59 -1.00 -1.84
H -2.10 -0.02 -1.15
H -0.92 1.01 -1.98
H -0.65 2.11 0.28
H -1.10 0.56 1.05
F -0.16 -1.66 2.46
H 0.45 -1.09 2.04

17
CC[C@@H]1C=N1 and OC=O, energy gained on contact 36.8 kJ/mol
C 0.47 -1.21 2.38
C -0.21 -1.01 1.03
C -0.07 0.40 0.53
C -1.09 1.41 0.72
N -1.12 0.94 -0.45
H 1.53 -0.95 2.32
H 0.40 -2.24 2.70
H 0.01 -0.58 3.14
H 0.22 -1.69 0.29
H -1.28 -1.26 1.10
H 0.94 0.72 0.30
H -1.62 2.14 1.31
O -0.60 0.68 -3.20
C 0.73 0.64 -3.27
O 1.49 0.73 -2.34
H -0.86 0.79 -2.26
H 1.05 0.50 -4.31